**Conformers (calculated, isolated molecules, atoms numbered as in the SMILES, hydrogens last, from a machine-learned potential, ±0.004 eV)**

N/C=C/C=C/C=C/CF:

conformer: shape | ΔE (eV)
1: H10-N1-C2-C3 -153°; C2-C3-C4-C5 179°; C4-C5-C6-C7 179°; C6-C7-C8-F9 -120° | 0.000
2: H10-N1-C2-C3 -19°; C2-C3-C4-C5 -179°; C4-C5-C6-C7 27°; C6-C7-C8-F9 -121° | 0.132
3: H10-N1-C2-C3 15°; C2-C3-C4-C5 -30°; C4-C5-C6-C7 -29°; C6-C7-C8-F9 -117° | 0.265
4: H10-N1-C2-C3 -147°; C2-C3-C4-C5 28°; C4-C5-C6-C7 -25°; C6-C7-C8-F9 -117° | 0.291

N/C=C/C=C/C=C\CF:

1: H10-N1-C2-C3 18°; C2-C3-C4-C5 -179°; C4-C5-C6-C7 -178°; C6-C7-C8-F9 -125° | 0.000
2: H10-N1-C2-C3 18°; C2-C3-C4-C5 180°; C4-C5-C6-C7 180°; C6-C7-C8-F9 -3° | 0.058
3: H10-N1-C2-C3 19°; C2-C3-C4-C5 179°; C4-C5-C6-C7 -35°; C6-C7-C8-F9 -143° | 0.102
4: H10-N1-C2-C3 15°; C2-C3-C4-C5 -27°; C4-C5-C6-C7 -179°; C6-C7-C8-F9 125° | 0.131
5: H10-N1-C2-C3 -157°; C2-C3-C4-C5 -25°; C4-C5-C6-C7 -177°; C6-C7-C8-F9 -124° | 0.151

N/C=C/C=C\C=C/CF:

1: H10-N1-C2-C3 -154°; C2-C3-C4-C5 179°; C4-C5-C6-C7 -178°; C6-C7-C8-F9 -129° | 0.000
2: H10-N1-C2-C3 153°; C2-C3-C4-C5 180°; C4-C5-C6-C7 -178°; C6-C7-C8-F9 5° | 0.069
3: H10-N1-C2-C3 153°; C2-C3-C4-C5 178°; C4-C5-C6-C7 -52°; C6-C7-C8-F9 -135° | 0.071
4: H10-N1-C2-C3 150°; C2-C3-C4-C5 -37°; C4-C5-C6-C7 168°; C6-C7-C8-F9 -128° | 0.135
5: H10-N1-C2-C3 22°; C2-C3-C4-C5 38°; C4-C5-C6-C7 -167°; C6-C7-C8-F9 124° | 0.150